## Geometry, computed (isolated molecules, Å, at the energy minimum)

### C#Cc1ccc2ccc(C)nc2c1, C12H9N

Rotational constants (GHz): 2.081, 0.494, 0.400

22
C#Cc1ccc2ccc(C)nc2c1 C12H9N
C -2.13 0.00 0.38
H 0.77 1.55 -1.67
H 1.13 -2.59 2.36
C 3.26 -1.61 0.99
C -1.64 2.58 -2.25
H -3.41 1.33 -0.70
C -0.05 1.13 -1.11
N 1.55 -0.26 -0.02
H 3.38 -2.68 0.79
H 3.62 -1.43 2.01
C -2.40 0.98 -0.54
H 3.88 -1.05 0.30
H -2.94 -0.44 0.96
C -1.91 3.44 -3.05
H -2.13 4.21 -3.76
C -1.35 1.56 -1.29
H -1.25 -1.92 2.12
C -0.81 -0.45 0.59
C 1.83 -1.20 0.85
C 0.84 -1.83 1.66
C -0.47 -1.45 1.53
C 0.24 0.12 -0.16

### C#Cc1ccc2ccc(CO)cc2n1, C12H9NO

Rotational constants (GHz): 1.853, 0.369, 0.314

23
C#Cc1ccc2ccc(CO)cc2n1 C12H9NO
C 2.21 1.80 0.73
C 1.15 1.74 1.68
H 1.53 -0.53 -2.55
H -3.31 -1.93 -0.31
C -2.64 -2.04 -1.17
C 2.11 1.06 -0.41
H -3.17 -1.70 -2.05
H 2.89 1.07 -1.15
C 0.95 0.28 -0.63
C 0.76 -0.51 -1.79
H 1.51 3.75 4.77
C 1.26 2.51 2.88
H -1.98 -0.44 0.96
N 0.05 1.03 1.51
H 3.07 2.41 0.94
C -1.23 -0.48 0.18
H -1.86 -3.75 -0.67
H -0.53 -1.86 -2.83
C -1.40 -1.23 -0.95
C -0.05 0.30 0.37
C 1.40 3.18 3.88
C -0.38 -1.25 -1.95
O -2.35 -3.41 -1.42

### C#Cc1ccc2ccc(CO)nc2c1, C12H9NO

Rotational constants (GHz): 1.463, 0.421, 0.327

23
C#Cc1ccc2ccc(CO)nc2c1 C12H9NO
C -0.04 -0.00 -0.20
H 2.66 -0.95 2.33
H 3.35 -2.58 0.24
H -3.35 1.73 0.86
C -0.28 0.30 1.16
C -1.02 0.34 -1.17
O 3.22 -1.79 -1.65
C 2.01 -0.93 0.26
C -4.03 1.58 -2.57
H 2.37 -1.41 -1.93
C 3.25 -1.61 -0.26
H -4.77 1.83 -3.29
N 1.10 -0.61 -0.63
C 1.87 -0.67 1.65
H 4.12 -1.01 0.02
C -2.42 1.25 0.58
C 0.73 -0.05 2.09
C -2.19 0.95 -0.78
H -0.83 0.10 -2.20
C -3.18 1.29 -1.76
H -1.66 1.16 2.57
H 0.58 0.16 3.14
C -1.48 0.93 1.53

### C#Cc1ccc2ccc(Cl)nc2c1, C11H6ClN

Rotational constants (GHz): 1.818, 0.383, 0.316

19
C#Cc1ccc2ccc(Cl)nc2c1 C11H6ClN
H 0.58 -1.98 2.49
C -1.41 -2.17 1.74
H -1.73 -2.92 2.44
C 0.21 -0.65 0.82
C 1.49 -0.05 0.78
H 1.63 3.92 -3.58
C 0.79 1.32 -1.09
N -2.03 -0.77 -0.13
C 1.11 2.32 -2.06
H 2.76 1.36 -0.20
Cl -3.90 -2.35 0.74
C -0.15 -1.64 1.76
C 1.39 3.17 -2.87
C -0.77 -0.24 -0.11
H 2.24 -0.37 1.49
C 1.78 0.91 -0.16
C -0.46 0.75 -1.06
H -1.23 1.05 -1.77
C -2.30 -1.68 0.76

### C#Cc1ccc2ccc(F)cc2n1, C11H6FN

Rotational constants (GHz): 2.105, 0.485, 0.394

19
C#Cc1ccc2ccc(F)cc2n1 C11H6FN
H -1.83 1.93 -1.04
F -4.07 0.68 -0.64
C -1.57 -1.58 0.61
C 1.99 -0.54 0.41
C -2.79 -1.07 0.27
H 4.79 2.78 -0.90
H -3.71 -1.61 0.45
N 0.61 1.21 -0.51
H 2.99 -0.86 0.64
C 1.79 0.73 -0.19
H -1.49 -2.56 1.07
H 1.01 -2.29 1.14
C -1.75 0.96 -0.59
C 0.90 -1.32 0.68
C -0.48 0.44 -0.24
C -0.39 -0.84 0.36
C -2.86 0.20 -0.32
C 2.94 1.54 -0.48
C 3.93 2.19 -0.70